## Computed conformers (isolated molecules, atoms numbered as in the SMILES, hydrogens last, ±0.1 kcal/mol)

### C=Cc1cc([C@H](C)CCl)c(/C=C\Cl)cc1OC

conformer,shape,energy above the lowest (kcal/mol)
1,C1-C2-C3-C4 -22°; C4-C5-C6-C7 24°; C5-C6-C8-Cl9 -170°; C5-C10-C11-C12 -135°; C14-C15-O16-C17 -3°,0.00
2,C1-C2-C3-C4 -23°; C4-C5-C6-C7 55°; C5-C6-C8-Cl9 -64°; C5-C10-C11-C12 134°; C14-C15-O16-C17 0°,0.37
3,C1-C2-C3-C4 25°; C4-C5-C6-C7 34°; C5-C6-C8-Cl9 65°; C5-C10-C11-C12 71°; C14-C15-O16-C17 1°,1.77
4,C1-C2-C3-C4 23°; C4-C5-C6-C7 -120°; C5-C6-C8-Cl9 -170°; C5-C10-C11-C12 119°; C14-C15-O16-C17 3°,2.34
5,C1-C2-C3-C4 24°; C4-C5-C6-C7 27°; C5-C6-C8-Cl9 66°; C5-C10-C11-C12 -130°; C14-C15-O16-C17 -94°,3.17

### C=Cc1cc(C(F)(F)F)ccc1C#CC(=O)Nc1ccccc1

conformer,shape,energy above the lowest (kcal/mol)
1,C1-C2-C3-C4 -25°; C4-C5-C6-F7 162°; C14-C15-N17-C18 179°; C15-N17-C18-C19 0°,0.00
2,C1-C2-C3-C4 -26°; C4-C5-C6-F7 -35°; C14-C15-N17-C18 -179°; C15-N17-C18-C19 -180°,0.04
3,C1-C2-C3-C4 -22°; C4-C5-C6-F7 -92°; C14-C15-N17-C18 179°; C15-N17-C18-C19 -176°,0.18
4,C1-C2-C3-C4 -23°; C4-C5-C6-F7 -33°; C14-C15-N17-C18 -179°; C15-N17-C18-C19 179°,0.29
5,C1-C2-C3-C4 12°; C4-C5-C6-F7 -18°; C14-C15-N17-C18 3°; C15-N17-C18-C19 -126°,0.72

### C=Cc1cc([C@H](O)c2cnnc(F)c2NO)n[nH]1

conformer,shape,energy above the lowest (kcal/mol)
1,C1-C2-C3-C4 -2°; C4-C5-C6-O7 -94°; C5-C6-O7-H24 -66°; C5-C6-C8-C9 -99°; C12-C14-N15-O16 161°; hydrogen bond O7-H···O16 1.88 Å; hydrogen bond O16-H···N17 1.77 Å,0.00
2,C1-C2-C3-C4 -178°; C4-C5-C6-O7 -154°; C5-C6-O7-H24 -29°; C5-C6-C8-C9 -7°; C12-C14-N15-O16 -150°; hydrogen bond O7-H···N17 2.13 Å; hydrogen bond O16-H···O7 1.97 Å,0.83
3,C1-C2-C3-C4 -173°; C4-C5-C6-O7 -147°; C5-C6-O7-H24 -36°; C5-C6-C8-C9 -7°; C12-C14-N15-O16 -149°; hydrogen bond O7-H···N17 2.20 Å; hydrogen bond O16-H···O7 1.97 Å,0.84
4,C1-C2-C3-C4 1°; C4-C5-C6-O7 -147°; C5-C6-O7-H24 -34°; C5-C6-C8-C9 -8°; C12-C14-N15-O16 -149°; hydrogen bond O7-H···N17 2.18 Å; hydrogen bond O16-H···O7 1.97 Å,0.88
5,C1-C2-C3-C4 -177°; C4-C5-C6-O7 156°; C5-C6-O7-H24 41°; C5-C6-C8-C9 -100°; C12-C14-N15-O16 147°; hydrogen bond O7-H···N17 2.20 Å; hydrogen bond O16-H···O7 1.94 Å,1.42

### C=Cc1cc([C@H](O)c2nn[nH]n2)nc(C(=O)O)c1[C@H](C)CCCl

conformer,shape,energy above the lowest (kcal/mol)
1,C1-C2-C3-C4 -36°; C4-C5-C6-O7 -167°; C5-C6-O7-H29 -40°; C5-C6-C8-N9 -82°; N13-C14-C15-O16 160°; hydrogen bond O17-H···N13 1.93 Å,0.00
2,C1-C2-C3-C4 -37°; C4-C5-C6-O7 -120°; C5-C6-O7-H29 -61°; C5-C6-C8-N9 -86°; N13-C14-C15-O16 -168°; hydrogen bond O17-H···N13 1.89 Å,0.13
3,C1-C2-C3-C4 -45°; C4-C5-C6-O7 -119°; C5-C6-O7-H29 -64°; C5-C6-C8-N9 -84°; N13-C14-C15-O16 -172°; hydrogen bond O17-H···N13 1.86 Å,0.99
4,C1-C2-C3-C4 36°; C4-C5-C6-O7 -173°; C5-C6-O7-H29 -11°; C5-C6-C8-N9 -91°; N13-C14-C15-O16 135°; hydrogen bond O7-H···N13 1.97 Å,1.15
5,C1-C2-C3-C4 -52°; C4-C5-C6-O7 -111°; C5-C6-O7-H29 -71°; C5-C6-C8-N9 -80°; N13-C14-C15-O16 179°; hydrogen bond O17-H···N13 1.85 Å,2.69

### C=Cc1cc([C@H](O)c2nn[nH]n2)nc(C(=O)O)c1[C@@H](C)CCCl

conformer,shape,energy above the lowest (kcal/mol)
1,C1-C2-C3-C4 40°; C4-C5-C6-O7 -110°; C5-C6-O7-H29 -72°; C5-C6-C8-N9 -81°; N13-C14-C15-O16 170°; hydrogen bond O17-H···N13 1.86 Å,0.00
2,C1-C2-C3-C4 -37°; C4-C5-C6-O7 -12°; C5-C6-O7-H29 -84°; C5-C6-C8-N9 -90°; N13-C14-C15-O16 -171°; hydrogen bond O17-H···N13 1.87 Å,0.26
3,C1-C2-C3-C4 39°; C4-C5-C6-O7 -146°; C5-C6-O7-H29 -59°; C5-C6-C8-N9 -80°; N13-C14-C15-O16 166°; hydrogen bond O17-H···N13 1.89 Å,0.36
4,C1-C2-C3-C4 -43°; C4-C5-C6-O7 -128°; C5-C6-O7-H29 -54°; C5-C6-C8-N9 -90°; N13-C14-C15-O16 -167°; hydrogen bond O17-H···N13 1.89 Å,1.11
5,C1-C2-C3-C4 -36°; C4-C5-C6-O7 -120°; C5-C6-O7-H29 -61°; C5-C6-C8-N9 -87°; N13-C14-C15-O16 -165°; hydrogen bond O17-H···N13 1.91 Å,1.88

### C=Cc1cc(C)c(C)c(CC)n1

conformer,shape,energy above the lowest (kcal/mol)
1,C1-C2-C3-C4 -179°; C7-C9-C10-C11 86°,0.00
2,C1-C2-C3-C4 1°; C7-C9-C10-C11 -82°,0.59
3,C1-C2-C3-C4 6°; C7-C9-C10-C11 -91°,0.69